**Bond dissociation enthalpies, computed (gas phase, 298.15 K, machine-learned potential, ±3 kJ/mol)**

C#CC1(CCCC2CCC(OCC)C2)CCC1:

bond	radicals formed	bond dissociation enthalpy (kJ/mol)
C-H	[C]#CC1(CCCC2CCC(OCC)C2)CCC1 + hydrogen atom, [H]	554
C-C	[C]#C + CCOC1CCC(CCC[C]2CCC2)C1	527
C-H	C#CC1(CCCC2CCC(OC[CH2])C2)CCC1 + hydrogen atom, [H]	431
C-H	C#CC1(CCCC2CCC(OCC)C2)[CH]CC1 + hydrogen atom, [H]	423
C-H	C#CC1([CH]CCC2CCC(OCC)C2)CCC1 + hydrogen atom, [H]	418
C-H	C#CC1(CCCC2CCC(OCC)C2)C[CH]C1 + hydrogen atom, [H]	418
C-H	C#CC1(CC[CH]C2CCC(OCC)C2)CCC1 + hydrogen atom, [H]	415
C-H	C#CC1(C[CH]CC2CCC(OCC)C2)CCC1 + hydrogen atom, [H]	413
C-H	C#CC1(CCCC2[CH]CC(OCC)C2)CCC1 + hydrogen atom, [H]	409
C-H	C#CC1(CCCC2C[CH]C(OCC)C2)CCC1 + hydrogen atom, [H]	409
C-H	C#CC1(CCCC2[CH]C(OCC)CC2)CCC1 + hydrogen atom, [H]	408
C-H	C#CC1(CCC[C]2CCC(OCC)C2)CCC1 + hydrogen atom, [H]	398
C-H	C#CC1(CCCC2CC[C](OCC)C2)CCC1 + hydrogen atom, [H]	394
C-H	C#CC1(CCCC2CCC(O[CH]C)C2)CCC1 + hydrogen atom, [H]	393
C-C	C#CC1([CH2])CCC1 + [CH2]CC1CCC(OCC)C1	375
C-C	C#CC1(C[CH2])CCC1 + [CH2]C1CCC(OCC)C1	372
C-C	C#CC1(CCCC2CCC(O[CH2])C2)CCC1 + methyl radical, [CH3]	363
C-C	C#CC1(CC[CH2])CCC1 + CCOC1C[CH]CC1	361
C-O	C#CC1(CCCC2CCC([O])C2)CCC1 + ethyl radical, [CH2]C	354
C-O	C#CC1(CCCC2C[CH]CC2)CCC1 + CC[O]	353
C-C	C#C[C]1CCC1 + [CH2]CCC1CCC(OCC)C1	332

C#CC1(CCO)c2nsnc2CC(N(N)C(=O)O)C1C(C)C:

bond	radicals formed	bond dissociation enthalpy (kJ/mol)
C-H	[C]#CC1(CCO)c2nsnc2CC(N(N)C(=O)O)C1C(C)C + hydrogen atom, [H]	562
O-H	C#CC1(CCO)c2nsnc2CC(N(N)C([O])=O)C1C(C)C + hydrogen atom, [H]	458
C-O	C#CC1(CCO)c2nsnc2CC(N(N)[C]=O)C1C(C)C + hydroxyl radical, [OH]	456
O-H	C#CC1(CC[O])c2nsnc2CC(N(N)C(=O)O)C1C(C)C + hydrogen atom, [H]	446
C-C	[C]#C + CC(C)C1[C](CCO)c2nsnc2CC1N(N)C(=O)O	426
C-H	C#CC1(CCO)c2nsnc2CC(N(N)C(=O)O)C1C([CH2])C + hydrogen atom, [H]	424
C-H	C#CC1([CH]CO)c2nsnc2CC(N(N)C(=O)O)C1C(C)C + hydrogen atom, [H]	415
C-H	C#CC1(C[CH]O)c2nsnc2CC(N(N)C(=O)O)C1C(C)C + hydrogen atom, [H]	405
C-O	C#CC1(C[CH2])c2nsnc2CC(N(N)C(=O)O)C1C(C)C + hydroxyl radical, [OH]	395
C-H	C#CC1(CCO)c2nsnc2C[C](N(N)C(=O)O)C1C(C)C + hydrogen atom, [H]	392
C-H	C#CC1(CCO)[C](C(C)C)C(N(N)C(=O)O)Cc2nsnc21 + hydrogen atom, [H]	387
C-H	C#CC1(CCO)c2nsnc2CC(N(N)C(=O)O)C1[C](C)C + hydrogen atom, [H]	385
C-C	C#CC1([CH2])c2nsnc2CC(N(N)C(=O)O)C1C(C)C + [CH2]O	369
C-H	C#CC1(CCO)c2nsnc2[CH]C(N(N)C(=O)O)C1C(C)C + hydrogen atom, [H]	368
N-H	C#CC1(CCO)c2nsnc2CC(N([NH])C(=O)O)C1C(C)C + hydrogen atom, [H]	355
C-C	C#CC1(CCO)[CH]C(N(N)C(=O)O)Cc2nsnc21 + isopropyl radical, C[CH]C	351
C-C	C#CC1(CCO)c2nsnc2CC(N(N)C(=O)O)C1[CH]C + methyl radical, [CH3]	350
C-N	C#CC1(CCO)c2nsnc2CC([N]N)C1C(C)C + O=[C]O	341
N-N	C#CC1(CCO)c2nsnc2CC([N]C(=O)O)C1C(C)C + amino radical, [NH2]	309
C-C	C#C[C]1c2nsnc2CC(N(N)C(=O)O)C1C(C)C + [CH2]CO	281
C-N	C#CC1(CCO)c2nsnc2C[CH]C1C(C)C + N[N]C(=O)O	268